Bonds broken and formed, calculated (gas phase, 298.15 K, bond dissociation enthalpies in kcal/mol, ±0.6 kcal/mol)

CSCNS(=O)(=O)c1cccc(C2CC2)c1 + CCl -> CSCNS(C)(=O)=O + Clc1cccc(C2CC2)c1: ΔH -2.7 kcal/mol
  broken: S-C in CSCNS(=O)(=O)c1cccc(C2CC2)c1 85.8, C-Cl in CCl 83.6
  formed: S-C in CSCNS(C)(=O)=O 75.1, C-Cl in Clc1cccc(C2CC2)c1 97.0

C=CCCC(=NO)c1ccc(C)cc1 + N -> NO + C=CCCC(=N)c1ccc(C)cc1: ΔH 15.1 kcal/mol
  broken: O-N in C=CCCC(=NO)c1ccc(C)cc1 62.3, N-H in N 107.2
  formed: O-N in NO 63.6, N-H in C=CCCC(=N)c1ccc(C)cc1 90.8